**Enthalpies of isomers, calculated (gas phase, 298.15 K)**

**C7H9F2NO2 (±0.9 kJ/mol)**

isomer: enthalpy above the lowest of these (kJ/mol)
C=C[C@@H](N/C=C\C(F)F)C(=O)O: 11.6
C=C[C@@H](N/C=C/C(F)F)C(=O)O: 0.0

**C10H14N2O2 (±3 kJ/mol)**

NC[C@@H](CO)NC(=O)c1ccccc1: 0.0
C#CC[C@@H](C(=O)NCC(N)=O)C1CC1: 185.3
CC(=O)N[C@@H](N)COc1ccccc1: 19.7